One bond to hydrogen stretched or pressed, calculated positions (Å) and forces (eV/Å, ±0.009). Atoms in the order of the SMILES, hydrogens last

| molecule | bond | relaxed length (Å) | length (Å) | force on H, away from its neighbour (eV/Å) | energy above the relaxed shape (eV) |
| --- | --- | --- | --- | --- | --- |
| C[Si](C)(C)[C@H](CC1CC1)N=O | C4–H19 | 1.091 | 1.200 | -2.641 | 0.160 |
| CSCO[SiH3] | C1–H6 | 1.087 | 1.305 | -4.046 | 0.541 |

C[Si](C)(C)[C@H](CC1CC1)N=O

{"atoms": ["C", "Si", "C", "C", "C", "C", "C", "C", "C", "N", "O", "H", "H", "H", "H", "H", "H", "H", "H", "H", "H", "H", "H", "H", "H", "H", "H", "H"],
 "positions": [[0.367, -2.298, 2.297], [0.641, -1.474, 0.651], [-0.23, -2.42, -0.703], [2.458, -1.298, 0.279], [-0.132, 0.282, 0.685], [0.022, 1.04, -0.627], [-0.781, 2.315, -0.663], [-2.24, 2.237, -1.011], [-1.259, 2.839, -1.985], [0.445, 0.929, 1.863], [1.281, 1.778, 1.623], [-0.696, -2.356, 2.536], [0.763, -3.315, 2.286], [0.859, -1.746, 3.097], [-1.309, -2.43, -0.546], [0.113, -3.456, -0.715], [-0.034, -1.996, -1.687], [2.944, -2.275, 0.276], [2.638, -0.795, -0.796], [2.953, -0.678, 1.026], [-1.183, 0.118, 0.944], [1.077, 1.258, -0.798], [-0.312, 0.395, -1.444], [-0.501, 3.058, 0.07], [-2.642, 1.262, -1.247], [-2.927, 2.9, -0.508], [-1.285, 3.905, -2.135], [-1.014, 2.261, -2.864]],
 "forces": [[0.023, -0.003, 0.006], [-0.019, 0.03, -0.095], [0.005, -0.004, 0.03], [0.306, 0.978, -2.136], [0.025, 0.016, -0.011], [0.002, -0.006, 0.018], [-0.019, 0.016, -0.022], [0.023, 0.022, 0.0], [-0.011, -0.062, 0.025], [0.008, 0.011, -0.005], [-0.014, -0.015, 0.003], [0.001, 0.004, -0.003], [0.0, 0.003, 0.006], [-0.006, -0.004, -0.003], [-0.008, -0.002, 0.0], [0.004, -0.006, -0.001], [0.004, 0.01, -0.014], [0.031, 0.027, -0.089], [-0.381, -1.107, 2.367], [0.042, 0.065, -0.067], [-0.011, -0.004, 0.003], [-0.001, -0.005, -0.001], [0.001, 0.0, -0.008], [-0.001, 0.0, 0.008], [-0.004, -0.01, -0.008], [0.0, 0.003, 0.003], [0.0, 0.039, -0.004], [-0.001, 0.003, -0.002]]}

CSCO[SiH3]

{"atoms": ["C", "S", "C", "O", "Si", "H", "H", "H", "H", "H", "H", "H", "H"],
 "positions": [[0.704, 1.528, -1.683], [-1.038, 1.221, -1.347], [-0.858, -0.255, -0.356], [-0.198, 0.015, 0.864], [0.049, -1.166, 1.978], [0.769, 2.618, -2.398], [1.139, 0.705, -2.247], [1.243, 1.674, -0.752], [-1.872, -0.624, -0.182], [-0.301, -1.005, -0.925], [0.846, -2.267, 1.399], [0.77, -0.538, 3.092], [-1.241, -1.723, 2.437]],
 "forces": [[0.082, 2.939, -1.915], [0.006, 0.151, -0.094], [0.061, -0.045, -0.006], [0.009, -0.001, 0.016], [-0.019, 0.005, 0.009], [-0.182, -3.381, 2.215], [0.017, 0.131, -0.136], [0.028, 0.185, -0.077], [-0.011, 0.011, -0.011], [-0.007, 0.004, 0.01], [0.004, -0.004, -0.003], [0.001, 0.001, -0.001], [0.012, 0.002, -0.008]]}